**Calculated reaction energies (gas phase, 298.15 K, ±0.4 to 0.9 kcal/mol)**

reaction: heat of reaction (kcal/mol)
- O=C=NCBr + hydrogen chloride (Cl) ⇌ O=C=NCCl + hydrogen bromide (Br): -0.6
- O=C=NCBr + chlorine (ClCl) ⇌ O=C=NC(Cl)Br + hydrogen chloride (Cl): -27.4
- COCCC(=O)OC + methane (C) ⇌ CCCOC + methyl formate (COC=O): 9.3
- COCCC(=O)OC + methane (C) ⇌ CCOC + methyl acetate (COC(C)=O): 2.1
- NC(O)CC1CCC1 + chlorine (ClCl) ⇌ NC(O)CC1(Cl)CCC1 + hydrogen chloride (Cl): -33.6
- NC(O)CC1CCC1 + hydrogen ([H][H]) ⇌ CCCCCC(N)O: -33.5
- Clc1c[nH]cn1 + chlorine (ClCl) ⇌ Clc1nc[nH]c1Cl + hydrogen chloride (Cl): -25.1
- Clc1c[nH]cn1 + nitric acid (O[N+](=O)[O-]) ⇌ O=[N+]([O-])c1nc(Cl)c[nH]1 + water (O): -25.1
- C=CCC1NC(=O)NC1=O + hydrogen ([H][H]) ⇌ CCCC1NC(=O)NC1=O: -29.7
- C=CCC1NC(=O)NC1=O + chlorine (ClCl) ⇌ C=CC(Cl)C1NC(=O)NC1=O + hydrogen chloride (Cl): -28.8
- O=CC=Cn1nnnc1OC(F)(F)F + 1,3-butadiene (C=CC=C) ⇌ O=CC1CC=CCC1n1nnnc1OC(F)(F)F: -41.2
- O=CC=Cn1nnnc1OC(F)(F)F + hydrogen chloride (Cl) ⇌ O=CCC(Cl)n1nnnc1OC(F)(F)F: -11.1
- C#Cc1cccc(S(=O)(=O)NCC(N)=O)c1 + methane (C) ⇌ C#Cc1cccc(S(=O)(=O)NC)c1 + acetamide (CC(N)=O): 4.9
- C#Cc1cccc(S(=O)(=O)NCC(N)=O)c1 + water (O) ⇌ C#Cc1cccc(S(=O)(=O)NCC(=O)O)c1 + ammonia (N): 3.7
- 1-difluoromethylnaphthalene (FC(F)c1cccc2ccccc12) + chlorine (ClCl) ⇌ FC(F)c1cc(Cl)cc2ccccc12 + hydrogen chloride (Cl): -28.8
- 1-difluoromethylnaphthalene (FC(F)c1cccc2ccccc12) + nitric acid (O[N+](=O)[O-]) ⇌ O=[N+]([O-])c1ccc2c(C(F)F)cccc2c1 + water (O): -30.1